Calculated conformers of NCCC(=O)/C=C/CF (gas phase, atoms numbered as in the SMILES, hydrogens last, ±0.004 eV):

conformer	shape	relative energy (eV)
1	H10-N1-C2-C3 73°; N1-C2-C3-C4 -67°; C2-C3-C4-O5 -4°; C3-C4-C6-C7 178°; C6-C7-C8-F9 0°	0.000
2	H10-N1-C2-C3 60°; N1-C2-C3-C4 -65°; C2-C3-C4-O5 -3°; C3-C4-C6-C7 -179°; C6-C7-C8-F9 0°	0.033
3	H10-N1-C2-C3 74°; N1-C2-C3-C4 -67°; C2-C3-C4-O5 -1°; C3-C4-C6-C7 -2°; C6-C7-C8-F9 -129°	0.039
4	H10-N1-C2-C3 169°; N1-C2-C3-C4 67°; C2-C3-C4-O5 2°; C3-C4-C6-C7 -174°; C6-C7-C8-F9 -127°	0.056
5	H10-N1-C2-C3 -69°; N1-C2-C3-C4 -177°; C2-C3-C4-O5 2°; C3-C4-C6-C7 179°; C6-C7-C8-F9 0°	0.071